Computed conformers (isolated molecules, atoms numbered as in the SMILES, hydrogens last, ±0.4 kJ/mol):

N#Cc1ccc([C@@H]2N[C@@H]2c2cccs2)cc1:

| conformer | shape | relative energy (kJ/mol) |
| --- | --- | --- |
| 1 | C5-C6-C7-N8 -179°; N8-C9-C10-C11 20° | 0.0 |
| 2 | C5-C6-C7-N8 147°; N8-C9-C10-C11 145° | 12.5 |

N#Cc1ccc([C@@H]2N[C@H]2c2cccs2)cc1:

| conformer | shape | relative energy (kJ/mol) |
| --- | --- | --- |
| 1 | C5-C6-C7-N8 -169°; N8-C9-C10-C11 -140° | 0.0 |
| 2 | C5-C6-C7-N8 -170°; N8-C9-C10-C11 90° | 3.5 |
| 3 | C5-C6-C7-N8 15°; N8-C9-C10-C11 -74° | 4.1 |
| 4 | C5-C6-C7-N8 -70°; N8-C9-C10-C11 2° | 12.3 |
| 5 | C5-C6-C7-N8 109°; N8-C9-C10-C11 112° | 17.2 |

NC(=O)[C@@H]1N[C@@H]1B(O)O:

| conformer | shape | relative energy (kJ/mol) |
| --- | --- | --- |
| 1 | H10-N1-C2-O3 179°; N1-C2-C4-N5 -157°; N5-C6-B7-O8 -38°; C6-B7-O8-H15 -11°; C6-B7-O9-H16 -179°; hydrogen bond O8-H···O3 1.79 Å | 0.0 |
| 2 | H10-N1-C2-O3 179°; N1-C2-C4-N5 -160°; N5-C6-B7-O8 -38°; C6-B7-O8-H15 -10°; C6-B7-O9-H16 -1°; hydrogen bond O8-H···O3 1.81 Å | 12.9 |
| 3 | H10-N1-C2-O3 7°; N1-C2-C4-N5 -153°; N5-C6-B7-O8 -147°; C6-B7-O8-H15 -178°; C6-B7-O9-H16 -7°; hydrogen bond N5-H···O3 2.29 Å | 19.1 |

NC(=O)[C@@H]1N[C@@H]1C(=O)O:

| conformer | shape | relative energy (kJ/mol) |
| --- | --- | --- |
| 1 | H10-N1-C2-O3 -13°; N1-C2-C4-N5 -1°; N5-C6-C7-O8 -12°; C6-C7-O9-H15 178° | 0.0 |
| 2 | H10-N1-C2-O3 -165°; N1-C2-C4-N5 -16°; N5-C6-C7-O8 157°; C6-C7-O9-H15 -178° | 5.7 |
| 3 | H10-N1-C2-O3 174°; N1-C2-C4-N5 -162°; N5-C6-C7-O8 22°; C6-C7-O9-H15 -178° | 6.9 |
| 4 | H10-N1-C2-O3 -6°; N1-C2-C4-N5 -46°; N5-C6-C7-O8 -15°; C6-C7-O9-H15 178°; hydrogen bond N5-H···O8 2.29 Å | 8.6 |
| 5 | H10-N1-C2-O3 177°; N1-C2-C4-N5 -15°; N5-C6-C7-O8 179°; C6-C7-O9-H15 4°; hydrogen bond O9-H···N5 2.07 Å | 11.5 |